## Conformers, calculated (gas phase, atoms numbered as in the SMILES, hydrogens last, machine-learned potential, ±0.004 eV)

### CCc1ncccc1[S@@](C)=O

conformer,shape,relative energy (eV)
1,C1-C2-C3-N4 66°; C7-C8-S9-C10 -104°,0.000
2,C1-C2-C3-N4 -80°; C7-C8-S9-C10 -98°,0.005
3,C1-C2-C3-N4 -53°; C7-C8-S9-C10 -104°,0.006
4,C1-C2-C3-N4 82°; C7-C8-S9-C10 104°,0.099
5,C1-C2-C3-N4 -7°; C7-C8-S9-C10 101°,0.156

### CN(C)c1cccnc1-c1ccc(Cl)cc1

conformer,shape,relative energy (eV)
1,C1-N2-C4-C5 -14°; N8-C9-C10-C11 140°,0.000
2,C1-N2-C4-C5 144°; N8-C9-C10-C11 131°,0.168

### CN(C)c1cccnc1C(=O)OO

conformer,shape,relative energy (eV)
1,C1-N2-C4-C5 -10°; N8-C9-C10-O11 134°; C9-C10-O12-O13 177°; C10-O12-O13-H23 0°; hydrogen bond O13-H···O11 1.82 Å,0.000
2,C1-N2-C4-C5 102°; N8-C9-C10-O11 -99°; C9-C10-O12-O13 -179°; C10-O12-O13-H23 1°; hydrogen bond O13-H···O11 1.85 Å,0.020
3,C1-N2-C4-C5 -127°; N8-C9-C10-O11 55°; C9-C10-O12-O13 -179°; C10-O12-O13-H23 -5°; hydrogen bond O13-H···O11 1.84 Å,0.026
4,C1-N2-C4-C5 155°; N8-C9-C10-O11 127°; C9-C10-O12-O13 176°; C10-O12-O13-H23 1°; hydrogen bond O13-H···O11 1.83 Å,0.055

### CN(C)c1cccnc1CCl

conformer,shape,relative energy (eV)
1,C1-N2-C4-C5 -20°; N8-C9-C10-Cl11 -79°,0.000
2,C1-N2-C4-C5 96°; N8-C9-C10-Cl11 84°,0.175

### CN(C)c1cccnc1CN

conformer,shape,relative energy (eV)
1,C1-N2-C4-C5 -113°; N8-C9-C10-N11 76°; C9-C10-N11-H23 -57°,0.000
2,C1-N2-C4-C5 -17°; N8-C9-C10-N11 35°; C9-C10-N11-H23 68°,0.012
3,C1-N2-C4-C5 -26°; N8-C9-C10-N11 110°; C9-C10-N11-H23 58°,0.054

### CN(C)c1cccnc1Cc1ccccc1

conformer,shape,relative energy (eV)
1,C1-N2-C4-C5 87°; N8-C9-C10-C11 -97°; C9-C10-C11-C12 -130°,0.000
2,C1-N2-C4-C5 -31°; N8-C9-C10-C11 95°; C9-C10-C11-C12 111°,0.014
3,C1-N2-C4-C5 26°; N8-C9-C10-C11 -82°; C9-C10-C11-C12 82°,0.018
4,C1-N2-C4-C5 -108°; N8-C9-C10-C11 -57°; C9-C10-C11-C12 98°,0.043